Conformers, computed (isolated molecules, atoms numbered as in the SMILES, hydrogens last, from a machine-learned potential, ±0.004 eV):

CC(=O)O/C=C\[C@H]1C[C@@H]1c1ccncc1

conformer: shape | energy above the lowest (eV)
1: C1-C2-O4-C5 179°; C2-O4-C5-C6 176°; C5-C6-C7-C8 -140°; C8-C9-C10-C11 -31° | 0.000
2: C1-C2-O4-C5 -180°; C2-O4-C5-C6 -179°; C5-C6-C7-C8 148°; C8-C9-C10-C11 -113° | 0.006
3: C1-C2-O4-C5 178°; C2-O4-C5-C6 178°; C5-C6-C7-C8 -33°; C8-C9-C10-C11 154° | 0.010
4: C1-C2-O4-C5 -174°; C2-O4-C5-C6 86°; C5-C6-C7-C8 -157°; C8-C9-C10-C11 -26° | 0.030
5: C1-C2-O4-C5 179°; C2-O4-C5-C6 175°; C5-C6-C7-C8 -124°; C8-C9-C10-C11 -133° | 0.047

O=C(Cc1ccccc1)OC(=O)CC(F)(F)F

1: O1-C2-C3-C4 -136°; C2-C3-C4-C5 -113°; O1-C2-O10-C11 -140°; C2-O10-C11-O12 24°; O10-C11-C13-C14 -174° | 0.000
2: O1-C2-C3-C4 -136°; C2-C3-C4-C5 -116°; O1-C2-O10-C11 -138°; C2-O10-C11-O12 19°; O10-C11-C13-C14 -49° | 0.061
3: O1-C2-C3-C4 102°; C2-C3-C4-C5 -82°; O1-C2-O10-C11 -19°; C2-O10-C11-O12 147°; O10-C11-C13-C14 -155° | 0.066
4: O1-C2-C3-C4 -134°; C2-C3-C4-C5 -116°; O1-C2-O10-C11 -138°; C2-O10-C11-O12 16°; O10-C11-C13-C14 -86° | 0.071
5: O1-C2-C3-C4 -115°; C2-C3-C4-C5 -105°; O1-C2-O10-C11 -10°; C2-O10-C11-O12 127°; O10-C11-C13-C14 -49° | 0.081

CC(C)CN(C)C(=O)Cc1cccs1

1: C1-C2-C4-N5 -180°; C2-C4-N5-C6 56°; C4-N5-C7-O8 172°; N5-C7-C9-C10 84°; C7-C9-C10-C11 44° | 0.000
2: C1-C2-C4-N5 -57°; C2-C4-N5-C6 -56°; C4-N5-C7-O8 -172°; N5-C7-C9-C10 -82°; C7-C9-C10-C11 129° | 0.006
3: C1-C2-C4-N5 59°; C2-C4-N5-C6 75°; C4-N5-C7-O8 2°; N5-C7-C9-C10 -86°; C7-C9-C10-C11 -43° | 0.032
4: C1-C2-C4-N5 -180°; C2-C4-N5-C6 65°; C4-N5-C7-O8 -4°; N5-C7-C9-C10 -80°; C7-C9-C10-C11 118° | 0.034
5: C1-C2-C4-N5 -62°; C2-C4-N5-C6 -83°; C4-N5-C7-O8 -6°; N5-C7-C9-C10 -70°; C7-C9-C10-C11 -31° | 0.049

COc1ccccc1/C=C/[C@H]1CCC[C@]1(C(F)(F)F)S(N)(=O)=O

1: C1-O2-C3-C4 2°; C7-C8-C9-C10 21°; C9-C10-C11-C12 -4°; C14-C15-C16-F17 -53°; C14-C15-S20-N21 68° | 0.000
2: C1-O2-C3-C4 1°; C7-C8-C9-C10 28°; C9-C10-C11-C12 1°; C14-C15-C16-F17 67°; C14-C15-S20-N21 -50° | 0.035
3: C1-O2-C3-C4 -2°; C7-C8-C9-C10 -24°; C9-C10-C11-C12 115°; C14-C15-C16-F17 73°; C14-C15-S20-N21 -171° | 0.043
4: C1-O2-C3-C4 -100°; C7-C8-C9-C10 30°; C9-C10-C11-C12 129°; C14-C15-C16-F17 -50°; C14-C15-S20-N21 -50° | 0.090
5: C1-O2-C3-C4 1°; C7-C8-C9-C10 21°; C9-C10-C11-C12 129°; C14-C15-C16-F17 59°; C14-C15-S20-N21 -176° | 0.090

COc1ccccc1/C=C/[C@H]1CCC[C@@]1(C(F)(F)F)S(N)(=O)=O

1: C1-O2-C3-C4 0°; C7-C8-C9-C10 28°; C9-C10-C11-C12 0°; C14-C15-C16-F17 -49°; C14-C15-S20-N21 68° | 0.000
2: C1-O2-C3-C4 -4°; C7-C8-C9-C10 -62°; C9-C10-C11-C12 -15°; C14-C15-C16-F17 170°; C14-C15-S20-N21 174° | 0.021
3: C1-O2-C3-C4 1°; C7-C8-C9-C10 54°; C9-C10-C11-C12 131°; C14-C15-C16-F17 168°; C14-C15-S20-N21 164° | 0.075
4: C1-O2-C3-C4 -3°; C7-C8-C9-C10 -28°; C9-C10-C11-C12 121°; C14-C15-C16-F17 69°; C14-C15-S20-N21 -51° | 0.090
5: C1-O2-C3-C4 -88°; C7-C8-C9-C10 -57°; C9-C10-C11-C12 -30°; C14-C15-C16-F17 65°; C14-C15-S20-N21 -173° | 0.131

COc1ccccc1/C=C\[C@H]1CCC[C@]1(C(F)(F)F)S(N)(=O)=O

1: C1-O2-C3-C4 -3°; C7-C8-C9-C10 -53°; C9-C10-C11-C12 120°; C14-C15-C16-F17 -172°; C14-C15-S20-N21 -167° | 0.000
2: C1-O2-C3-C4 7°; C7-C8-C9-C10 -92°; C9-C10-C11-C12 99°; C14-C15-C16-F17 -168°; C14-C15-S20-N21 -169° | 0.006
3: C1-O2-C3-C4 -5°; C7-C8-C9-C10 125°; C9-C10-C11-C12 121°; C14-C15-C16-F17 -50°; C14-C15-S20-N21 -169° | 0.092
4: C1-O2-C3-C4 2°; C7-C8-C9-C10 114°; C9-C10-C11-C12 127°; C14-C15-C16-F17 58°; C14-C15-S20-N21 -65° | 0.202